## Calculated effects of one substituent (isolated molecules, 298.15 K, machine-learned potential, ±0.6 kcal/mol)

### Bond dissociation enthalpy

substituent	molecule	product	bond dissociation enthalpy (kcal/mol)
4-(trifluoromethyl)phenyl	CCSSCc1ccc(C(F)(F)F)cc1	[CH2]C + FC(F)(F)c1ccc(CS[S])cc1	61.0
propynyl	CC#CCSSCC	CC#CCS[S] + [CH2]C	59.4
H	CCSSC	[CH2]C + CS[S]	58.7
carboxy	CCSSCC(=O)O	[CH2]C + O=C(O)CS[S]	61.0
formyl	CCSSCC=O	[CH2]C + O=CCS[S]	60.2
silyl	CCSSC[SiH3]	[CH2]C + [SiH3]CS[S]	58.5

substituent	molecule	product	bond dissociation enthalpy (kcal/mol)
propynyl	CC#CC(CC(C)C)OC(C)=O	CC#CC(CC(C)C)O[C]=O + [CH3]	93.7
4-pyridyl	CC(=O)OC(CC(C)C)c1ccncc1	[CH3] + CC(C)CC(O[C]=O)c1ccncc1	94.3
H	CC(=O)OCCC(C)C	[CH3] + CC(C)CCO[C]=O	93.9
isopropenyl	C=C(C)C(CC(C)C)OC(C)=O	C=C(C)C(CC(C)C)O[C]=O + [CH3]	93.2
silyl	CC(=O)OC([SiH3])CC(C)C	[CH3] + CC(C)CC([SiH3])O[C]=O	93.9
methylthio	CSC(CC(C)C)OC(C)=O	CSC(CC(C)C)O[C]=O + [CH3]	93.8
isopropyl	CC(=O)OC(CC(C)C)C(C)C	[CH3] + CC(C)CC(O[C]=O)C(C)C	93.4

### Esterification with methanol with CO

substituent	molecule	product	reaction enthalpy (kcal/mol)
dihydroxyboryl	C=CN(B(O)O)C(=O)O	C=CN(B(O)O)C(=O)OC + O	-4.6
methoxymethyl	C=CN(COC)C(=O)O	C=CN(COC)C(=O)OC + O	-4.4
2-hydroxyethyl	C=CN(CCO)C(=O)O	C=CN(CCO)C(=O)OC + O	-4.5
H	C=CNC(=O)O	C=CNC(=O)OC + O	-4.5
tert-butyl	C=CN(C(=O)O)C(C)(C)C	C=CN(C(=O)OC)C(C)(C)C + O	-3.9
chloromethyl	C=CN(CCl)C(=O)O	C=CN(CCl)C(=O)OC + O	-4.7
4-methoxyphenyl	C=CN(C(=O)O)c1ccc(OC)cc1	C=CN(C(=O)OC)c1ccc(OC)cc1 + O	-4.5